Acidities, computed (gas phase, 298.15 K, machine-learned potential, ±0.5 kcal/mol)

O=CCC(=O)NCC(F)(F)F

| ion formed | atom | deprotonation enthalpy (kcal/mol) |
| --- | --- | --- |
| O=C[CH-]C(=O)NCC(F)(F)F | C | 330.6 |
| O=CCC(=O)[N-]CC(F)(F)F | N | 340.3 |

CC(=O)Nc1c[nH]c(CO)n1

| ion formed | atom | deprotonation enthalpy (kcal/mol) |
| --- | --- | --- |
| CC(=O)Nc1c[n-]c(CO)n1 | N | 336.0 |
| CC(=O)[N-]c1c[nH]c(CO)n1 | N | 351.0 |
| CC(=O)Nc1c[nH]c(C[O-])n1 | O | 357.6 |
| [CH2-]C(=O)Nc1c[nH]c(CO)n1 | C | 370.6 |